Computed conformers of C=CC(=O)CCC(=O)S (gas phase, atoms numbered as in the SMILES, hydrogens last, ±0.4 kJ/mol)

conformer,shape,energy above the lowest (kJ/mol)
1,C1-C2-C3-O4 -178°; C2-C3-C5-C6 -176°; C3-C5-C6-C7 69°; C5-C6-C7-O8 21°; C6-C7-S9-H17 -175°,0.00
2,C1-C2-C3-O4 -2°; C2-C3-C5-C6 -175°; C3-C5-C6-C7 69°; C5-C6-C7-O8 21°; C6-C7-S9-H17 -175°,1.30
3,C1-C2-C3-O4 180°; C2-C3-C5-C6 -180°; C3-C5-C6-C7 180°; C5-C6-C7-O8 -1°; C6-C7-S9-H17 180°,2.01
4,C1-C2-C3-O4 -1°; C2-C3-C5-C6 -180°; C3-C5-C6-C7 180°; C5-C6-C7-O8 0°; C6-C7-S9-H17 -180°,3.69